Computed bonds broken and formed (gas phase, 298.15 K, bond dissociation enthalpies in kcal/mol, machine-learned potential, ±0.4 kcal/mol):

N#CCCC(=N)N + methane, C → CCC#N + CC(=N)N
Broken: C-C in N#CCCC(=N)N 76.8, C-H in methane, C 104.7
Formed: C-C in CCC#N 83.7, C-H in CC(=N)N 95.6
ΔH = 181.5 - 179.3 = 2.2 kcal/mol

N=C(N)CC1CCC1 + hydrogen sulfide, S → N=C(N)S + methylcyclobutane, CC1CCC1
Broken: C-C in N=C(N)CC1CCC1 88.8, S-H in hydrogen sulfide, S 90.9
Formed: C-S in N=C(N)S 75.3, C-H in methylcyclobutane, CC1CCC1 100.5
ΔH = 179.7 - 175.8 = 3.9 kcal/mol

N=C(N)CCl + methane, C → methylamine, CN + N=CCCl
Broken: N-C in N=C(N)CCl 99.2, C-H in methane, C 104.7
Formed: N-C in methylamine, CN 84.2, C-H in N=CCCl 98.3
ΔH = 203.9 - 182.5 = 21.4 kcal/mol

N=C(N)CN + ammonia, N → hydrazine, NN + N=CCN
Broken: N-C in N=C(N)CN 96.9, N-H in ammonia, N 107.2
Formed: N-N in hydrazine, NN 65.4, C-H in N=CCN 95.7
ΔH = 204.1 - 161.1 = 43.0 kcal/mol